# Conformers of COC(=O)CN(C)COC(=O)c1cnnnc1C (calculated, gas phase, atoms numbered as in the SMILES, hydrogens last, ±0.4 kJ/mol)

conformer	shape	ΔE (kJ/mol)
1	C1-O2-C3-O4 -2°; O2-C3-C5-N6 67°; C3-C5-N6-C7 -73°; C5-N6-C8-O9 -67°; N6-C8-O9-C10 -97°	0.00
2	C1-O2-C3-O4 2°; O2-C3-C5-N6 169°; C3-C5-N6-C7 168°; C5-N6-C8-O9 -71°; N6-C8-O9-C10 93°	3.34
3	C1-O2-C3-O4 0°; O2-C3-C5-N6 179°; C3-C5-N6-C7 -72°; C5-N6-C8-O9 65°; N6-C8-O9-C10 -180°	4.49
4	C1-O2-C3-O4 0°; O2-C3-C5-N6 -180°; C3-C5-N6-C7 164°; C5-N6-C8-O9 -64°; N6-C8-O9-C10 -177°	5.18
5	C1-O2-C3-O4 0°; O2-C3-C5-N6 178°; C3-C5-N6-C7 72°; C5-N6-C8-O9 -65°; N6-C8-O9-C10 180°	6.58